Molecules relaxed and distorted, computed positions (Å). Atoms in the order of the SMILES, hydrogens last

C=CO[C@H](C#N)/C=C/C1CCC1

1.91 eV higher:
{"atoms": ["C", "C", "O", "C", "C", "N", "C", "C", "C", "C", "C", "C", "H", "H", "H", "H", "H", "H", "H", "H", "H", "H", "H", "H", "H"],
 "positions": [[3.78, 2.25, 1.19], [3.31, 2.39, -0.1], [2.3, 1.46, -0.7], [1.85, 0.37, 0.13], [2.94, -0.49, 0.39], [3.77, -1.3, 0.58], [0.68, -0.17, -0.5], [-0.48, -0.32, 0.07], [-1.64, -0.91, -0.62], [-2.39, -1.94, 0.21], [-3.75, -1.38, -0.41], [-3.02, -0.05, -0.67], [3.56, 1.57, 1.86], [4.38, 3.13, 1.45], [3.48, 3.09, -0.76], [1.53, 0.82, 1.15], [0.93, -0.59, -1.57], [-0.63, 0.16, 1.01], [-1.43, -1.25, -1.61], [-2.24, -2.91, -0.02], [-2.38, -1.69, 1.3], [-4.0, -1.77, -1.31], [-4.62, -1.26, 0.27], [-3.14, 0.38, -1.66], [-3.01, 0.64, 0.14]]}

Relaxed:
{"atoms": ["C", "C", "O", "C", "C", "N", "C", "C", "C", "C", "C", "C", "H", "H", "H", "H", "H", "H", "H", "H", "H", "H", "H", "H", "H"],
 "positions": [[3.78, 2.3, 1.15], [3.27, 2.35, -0.08], [2.38, 1.48, -0.65], [1.9, 0.44, 0.17], [2.96, -0.56, 0.41], [3.77, -1.37, 0.59], [0.73, -0.2, -0.53], [-0.47, -0.26, 0.03], [-1.67, -0.88, -0.6], [-2.46, -1.94, 0.2], [-3.76, -1.35, -0.39], [-2.98, -0.06, -0.68], [3.57, 1.52, 1.86], [4.47, 3.08, 1.44], [3.53, 3.12, -0.79], [1.58, 0.83, 1.14], [0.93, -0.61, -1.51], [-0.63, 0.16, 1.02], [-1.41, -1.28, -1.59], [-2.23, -2.99, 0.02], [-2.39, -1.74, 1.27], [-4.04, -1.86, -1.31], [-4.63, -1.29, 0.26], [-3.18, 0.48, -1.6], [-3.03, 0.64, 0.16]]}

CC(=O)O[C@H]1CC[C@H]1C1CC1

5.48 eV higher:
{"atoms": ["C", "C", "O", "O", "C", "C", "C", "C", "C", "C", "C", "H", "H", "H", "H", "H", "H", "H", "H", "H", "H", "H", "H", "H", "H"],
 "positions": [[-0.3, 2.81, 1.86], [0.42, 1.99, 0.72], [0.73, 2.42, -0.43], [0.85, 0.75, 1.22], [1.26, -0.08, 0.25], [1.7, -1.63, 0.92], [1.21, -2.12, -0.56], [0.52, -0.68, -0.93], [-0.86, -0.75, -0.42], [-1.98, 0.47, -0.95], [-1.98, -1.01, -1.7], [-0.51, 3.75, 1.51], [-1.1, 2.38, 2.19], [0.32, 2.75, 2.72], [2.27, 0.41, -0.11], [0.98, -1.62, 1.53], [2.68, -1.78, 1.07], [0.62, -3.0, -0.49], [2.12, -2.25, -1.29], [0.57, -0.32, -1.91], [-1.28, -1.32, 0.52], [-2.67, 0.69, -0.39], [-1.53, 1.07, -1.68], [-2.82, -1.62, -1.46], [-1.53, -1.07, -2.67]]}

Relaxed:
{"atoms": ["C", "C", "O", "O", "C", "C", "C", "C", "C", "C", "C", "H", "H", "H", "H", "H", "H", "H", "H", "H", "H", "H", "H", "H", "H"],
 "positions": [[-0.24, 2.77, 1.84], [0.47, 1.96, 0.79], [0.76, 2.35, -0.31], [0.75, 0.73, 1.25], [1.37, -0.13, 0.3], [1.65, -1.54, 0.82], [1.23, -2.07, -0.58], [0.5, -0.72, -0.83], [-0.96, -0.77, -0.51], [-1.86, 0.34, -0.98], [-1.94, -1.02, -1.62], [-0.42, 3.77, 1.46], [-1.19, 2.29, 2.08], [0.35, 2.81, 2.75], [2.26, 0.36, -0.1], [0.92, -1.81, 1.58], [2.65, -1.76, 1.18], [0.61, -2.96, -0.61], [2.09, -2.2, -1.24], [0.64, -0.26, -1.81], [-1.21, -1.21, 0.45], [-2.67, 0.65, -0.34], [-1.39, 1.14, -1.54], [-2.81, -1.62, -1.41], [-1.54, -1.12, -2.61]]}

C/N=C/Cc1cccs1

0.35 eV higher:
{"atoms": ["C", "N", "C", "C", "C", "C", "C", "C", "S", "H", "H", "H", "H", "H", "H", "H", "H", "H"],
 "positions": [[1.55, 3.09, -0.41], [1.68, 1.66, -0.58], [0.62, 1.01, -0.83], [0.64, -0.48, -1.0], [-0.22, -1.16, 0.02], [-1.4, -1.83, -0.18], [-1.96, -2.33, 1.03], [-1.2, -2.03, 2.12], [0.19, -1.14, 1.69], [2.2, 3.59, -1.13], [1.89, 3.37, 0.58], [0.53, 3.45, -0.55], [-0.24, 1.44, -0.91], [0.26, -0.74, -1.99], [1.68, -0.82, -0.94], [-1.84, -1.96, -1.15], [-2.88, -2.89, 1.08], [-1.39, -2.28, 3.15]]}

Relaxed:
{"atoms": ["C", "N", "C", "C", "C", "C", "C", "C", "S", "H", "H", "H", "H", "H", "H", "H", "H", "H"],
 "positions": [[1.55, 3.09, -0.41], [1.68, 1.66, -0.58], [0.62, 1.01, -0.83], [0.64, -0.48, -1.0], [-0.22, -1.16, 0.02], [-1.4, -1.83, -0.18], [-1.96, -2.33, 1.03], [-1.2, -2.03, 2.12], [0.19, -1.14, 1.69], [2.2, 3.59, -1.13], [1.89, 3.37, 0.58], [0.53, 3.45, -0.55], [-0.35, 1.5, -0.92], [0.26, -0.74, -1.99], [1.68, -0.82, -0.94], [-1.84, -1.96, -1.15], [-2.88, -2.89, 1.08], [-1.39, -2.28, 3.15]]}

O[C@H]1C[C@H]1/C=C\Cl

0.56 eV higher:
{"atoms": ["O", "C", "C", "C", "C", "C", "Cl", "H", "H", "H", "H", "H", "H", "H"],
 "positions": [[-0.26, -0.27, -2.09], [-0.18, -1.08, -0.95], [1.08, -1.07, -0.15], [-0.17, -0.37, 0.37], [-0.19, 1.1, 0.4], [-0.63, 1.85, 1.4], [-1.26, 1.21, 2.88], [0.27, -0.67, -2.77], [-0.76, -1.99, -1.0], [1.39, -1.98, 0.35], [1.87, -0.43, -0.51], [-0.69, -0.86, 1.18], [0.17, 1.62, -0.48], [-0.64, 3.15, 1.37]]}

Relaxed:
{"atoms": ["O", "C", "C", "C", "C", "C", "Cl", "H", "H", "H", "H", "H", "H", "H"],
 "positions": [[-0.26, -0.27, -2.09], [-0.18, -1.08, -0.95], [1.08, -1.07, -0.15], [-0.17, -0.37, 0.37], [-0.19, 1.1, 0.4], [-0.63, 1.85, 1.4], [-1.26, 1.21, 2.88], [0.27, -0.67, -2.77], [-0.76, -1.99, -1.0], [1.39, -1.98, 0.35], [1.87, -0.43, -0.51], [-0.69, -0.86, 1.18], [0.17, 1.62, -0.48], [-0.64, 2.93, 1.37]]}